A distorted molecule: calculated positions (nm) and forces (kJ/mol/nm, ±9); atoms in the order of the SMILES, hydrogens last

Cc1ccc(C[C@@H](C#N)C(C)C)cc1

Energy above the relaxed shape: 495.1 kJ/mol

{"atoms": ["C", "C", "C", "C", "C", "C", "C", "C", "N", "C", "C", "C", "C", "C", "H", "H", "H", "H", "H", "H", "H", "H", "H", "H", "H", "H", "H", "H", "H", "H", "H"],
 "positions": [[0.2776, 0.3721, 0.0391], [0.1743, 0.2515, 0.0694], [0.0451, 0.2694, 0.0435], [-0.056, 0.1641, 0.0776], [0.0106, 0.0391, 0.1123], [-0.0878, -0.0703, 0.1338], [-0.0649, -0.1966, 0.037], [-0.1643, -0.2984, 0.0649], [-0.2326, -0.3957, 0.0845], [-0.093, -0.138, -0.1128], [-0.2301, -0.1034, -0.1409], [-0.0401, -0.2584, -0.2062], [0.1492, 0.0247, 0.1428], [0.2338, 0.1419, 0.1101], [0.3665, 0.3498, 0.0871], [0.2871, 0.385, -0.0879], [0.2539, 0.4556, 0.0709], [-0.0061, 0.3551, 0.0169], [-0.1707, 0.1893, 0.055], [-0.1902, -0.0458, 0.1265], [-0.0796, -0.1278, 0.2327], [0.0397, -0.2204, 0.0514], [-0.0132, -0.0658, -0.1301], [-0.2859, -0.1779, -0.1318], [-0.2547, -0.019, -0.0934], [-0.23, -0.0692, -0.255], [-0.1195, -0.3476, -0.1984], [0.0647, -0.2842, -0.1865], [-0.0372, -0.231, -0.3144], [0.1913, -0.0707, 0.1622], [0.3397, 0.1171, 0.119]],
 "forces": [[-370.0, -7825.0, -6507.0], [3700.0, 5517.0, -1629.0], [-5570.0, -3252.0, 1631.0], [3163.0, 1219.0, -1462.0], [-2030.0, 842.0, 1053.0], [1103.0, -4058.0, 1487.0], [-1432.0, 3698.0, -1205.0], [-1527.0, -4280.0, 901.0], [2211.0, 3772.0, -704.0], [4548.0, -4090.0, 249.0], [4692.0, 4847.0, -5495.0], [-2230.0, -321.0, -572.0], [-782.0, 3410.0, -2361.0], [-472.0, -6778.0, 2224.0], [1963.0, -724.0, 246.0], [105.0, -485.0, 3552.0], [-2962.0, 7650.0, 2888.0], [68.0, 2056.0, -748.0], [2692.0, -1145.0, 716.0], [-912.0, 802.0, -170.0], [114.0, 1417.0, -691.0], [-52.0, -806.0, -261.0], [-570.0, 702.0, 274.0], [-4978.0, -5826.0, 927.0], [-1507.0, 2817.0, 2080.0], [-247.0, -821.0, 2047.0], [2069.0, 1530.0, -33.0], [-487.0, -325.0, 495.0], [-378.0, 92.0, 681.0], [237.0, -590.0, 415.0], [-161.0, 958.0, -33.0]]}